A relaxed molecule: calculated positions (Å); atoms in the order of the SMILES, hydrogens last

Positions:
C1 -1.699 2.821 0.491
S2 -1.638 1.460 1.678
N3 -0.656 0.292 0.953
C4 -1.192 -0.314 -0.259
C5 -0.409 -1.566 -0.603
N6 1.003 -1.212 -0.723
N7 1.799 -2.228 -1.246
O8 2.994 -2.174 -1.008
O9 1.246 -3.064 -1.941
C10 1.572 -0.556 0.451
C11 0.738 0.670 0.769
H12 -0.716 3.253 0.318
H13 -2.333 3.576 0.957
H14 -2.153 2.520 -0.450
H15 -2.232 -0.579 -0.083
H16 -1.146 0.381 -1.108
H17 -0.546 -2.321 0.177
H18 -0.745 -1.971 -1.551
H19 1.570 -1.241 1.305
H20 2.593 -0.270 0.227
H21 0.852 1.400 -0.044
H22 1.100 1.118 1.692

Bonds of each atom but hydrogen, with their lengths:
C1: S2 1.807, H12 1.088, H13 1.090, H14 1.087
S2: C1 1.807, N3 1.689
N3: S2 1.689, C4 1.457, C11 1.456
C4: N3 1.457, C5 1.516, H15 1.088, H16 1.098
C5: C4 1.516, N6 1.461, H17 1.094, H18 1.084
N6: C5 1.461, N7 1.393, C10 1.460
N7: N6 1.393, O8 1.220, O9 1.220
O8: N7 1.220
O9: N7 1.220
C10: N6 1.460, C11 1.516, H19 1.095, H20 1.084
C11: N3 1.456, C10 1.516, H21 1.099, H22 1.088

Double bond: N7=O8

SMILES: CSN1CCN([N+](=O)[O-])CC1